## Computed vibrations of NC[C@H]1C[C@](NN)(N(CO)C(=O)N[C@]2(F)CC[C@H](F)[C@@H]2O)[C@H]1Br, C12H22BrF2N5O3 (gas phase, harmonic)

Frequencies (harmonic, cm-1): 15, 38, 46, 62, 69, 82, 89, 97, 121, 141, 152, 158, 170, 185, 194, 225, 240, 260, 274, 289, 298, 315, 333, 352, 357, 377, 402, 406, 414, 419, 434, 461, 491, 508, 557, 559, 583, 624, 627, 678, 710, 720, 749, 783, 789, 795, 799, 842, 847, 876, 885, 902, 920, 935, 936, 958, 964, 984, 1015, 1021, 1035, 1051, 1056, 1064, 1074, 1112, 1116, 1152, 1159, 1165, 1172, 1185, 1187, 1202, 1207, 1224, 1232, 1254, 1260, 1279, 1286, 1292, 1309, 1315, 1330, 1351, 1352, 1358, 1367, 1379, 1387, 1391, 1397, 1413, 1422, 1444, 1463, 1470, 1481, 1491, 1495, 1514, 1540, 1583, 1658, 1683, 1702, 3019, 3064, 3076, 3078, 3082, 3086, 3087, 3089, 3111, 3131, 3138, 3147, 3150, 3151, 3416, 3462, 3479, 3512, 3567, 3599, 3738, 3796
Zero-point energy: 233.8 kcal/mol
Entropy at 298.15 K (vibrations below 60 cm^-1 counted as 60): 670.0 J/(mol K)
Rotational constants (GHz): 0.454, 0.114, 0.106